Enthalpies of isomers (calculated, isolated molecules, 298.15 K):

**C13H19N (±0.01 eV)**

isomer: enthalpy above the lowest of these (eV)
- CC(C)(C)C/C=N/Cc1ccccc1: 0.000
- CC(C)(C)C/C=N\Cc1ccccc1: 0.124

**C10H16O2 (±0.01 eV)**

- C=C(CO/C=C\C(C)=O)C(C)C: 0.077
- C=C(CO/C=C/C(C)=O)C(C)C: 0.000

**C5H8O3 (±0.008 eV)**

- C[C@H]1C[C@H](O)OC1=O: 0.000
- C[C@H]1C[C@@H](O)OC1=O: 0.040

**C5H12BNO4 (±0.009 eV)**

- CO/C(CB(O)O)=N\CCO: 0.029
- CO/C(CB(O)O)=N/CCO: 0.000

**C7H10O2 (±0.008 eV)**

- C=CO[C@H](C=C)[C@@H]1CO1: 0.000
- C=CO[C@H](C=C)[C@H]1CO1: 0.010

**C8H12O2 (±0.02 eV)**

- C=C(/C=C/C(=O)O)C(C)C: 0.000
- C=C(/C=C/COC)[C@H]1CO1: 2.684
- C=CCO[C@H](C=C)C(C)=O: 1.612

**C12H15NS (±0.01 eV)**

- C=C[C@H](N)S/C=C\c1ccc(C)cc1: 0.014
- C=C[C@H](N)S/C=C/c1ccc(C)cc1: 0.000

**C15H20N4OS2 (±0.04 eV)**

- O=C(N[C@]12CSCC[C@H]1N[C@@H]1CSCC[C@H]12)c1ccnnc1: 0.000
- C#CC[C@](CCO)(CN(C)c1cscc1SC)c1cn[nH]n1: 2.846
- O=C(N[C@H]1CCC[C@H]2NCC[C@H]21)[C@H]1C[C@H]2c3nsnc3[C@H]2S1: 0.460
- C[C@H]([C@H]1C[C@H]2COCS[C@@H]2CCS1)n1nc2cccnc2n1: 0.698